# Geometry, calculated (isolated molecules, Å, at the energy minimum)

## CC[C@H]1CCc2cnsc21, C8H11NS

21
CC[C@H]1CCc2cnsc21 C8H11NS
C -0.2870 1.1966 -1.1108
C 1.1202 1.0905 1.0326
C -0.1538 0.6413 0.3300
H 0.3507 0.9819 3.0533
H 1.9791 0.7218 0.4668
H 1.1639 2.1816 0.9971
H 0.7188 1.2910 -1.5252
C -0.7677 -1.1154 -1.1784
H -2.1410 0.3548 -1.9225
S -0.0086 -2.2960 0.8924
H 1.2209 -0.4644 2.5459
H -1.0127 0.9587 0.9323
N -0.5172 -3.2637 -0.3484
H -0.7476 2.1830 -1.1285
C 1.2052 0.6239 2.4784
C -1.0686 0.1483 -1.9338
H -1.2502 -3.0032 -2.2614
C -0.8919 -2.5100 -1.3686
C -0.2715 -0.8351 0.0663
H 2.1105 0.9926 2.9576
H -0.7513 0.1218 -2.9750

Rotational constants (GHz): 1.672, 1.135, 0.702

## CC[C@H]1CCc2nccc(C(F)(F)F)c21, C11H12F3N

27
CC[C@H]1CCc2nccc(C(F)(F)F)c21 C11H12F3N
C -1.5067 2.0829 -1.4848
H 0.3217 0.1783 2.6944
H 0.3261 -3.4415 0.7524
H 1.7275 -0.7458 2.1819
C 0.8858 -1.5897 -0.2110
H 1.7965 -1.0771 -0.5337
H 1.7854 -3.5592 -0.2274
H 2.4875 1.0838 0.7607
H 1.6984 2.0176 2.0223
C -2.3447 -0.2710 -1.3406
H -2.3020 2.3082 -2.1784
C 1.5357 1.2483 1.2710
C -1.3855 0.8112 -0.9289
C -0.3552 0.5842 -0.0264
H -0.7549 -1.2099 1.1186
C 1.2324 -2.9145 0.4537
F -1.7948 -1.0950 -2.2451
F -3.4523 0.2282 -1.8938
H 0.3030 -1.7807 -1.1122
H 1.8439 -2.7729 1.3438
N 0.4043 2.8735 -0.2560
C 0.9587 -0.0556 1.8410
C -0.5945 3.0659 -1.1259
F -2.7264 -1.0283 -0.3067
H -0.6731 4.0576 -1.5507
C 0.0904 -0.6561 0.7116
C 0.4926 1.6578 0.2702

Rotational constants (GHz): 0.750, 0.595, 0.376

## CC[C@H]1CCc2ncccc21, C10H13N

24
CC[C@H]1CCc2ncccc21 C10H13N
H -3.1486 2.5299 -0.3615
H -1.8054 -0.6757 1.7900
C -0.0212 -1.8185 1.1863
H -0.3005 -2.8551 1.0117
H -0.7143 2.2485 -0.7168
C -1.1555 -0.8150 0.9286
H 1.5515 1.5938 -1.3654
N 2.0867 -2.0784 -0.1493
C 2.9400 -1.4756 -0.9894
H -1.5570 0.8332 -1.3161
H -1.7702 -1.1726 0.0983
H 3.7826 -2.0714 -1.3158
C -2.5777 1.8626 0.2820
C -0.4585 0.4904 0.4870
H -3.2209 1.0236 0.5460
C 0.8020 -0.0303 -0.1556
C 1.6943 0.5780 -1.0207
H 0.3436 -1.7431 2.2141
H -0.1805 1.0619 1.3819
C -1.3067 1.3847 -0.4059
C 2.7900 -0.1714 -1.4454
H 3.5190 0.2453 -2.1251
C 1.0489 -1.3470 0.2411
H -2.3415 2.4022 1.1999

Rotational constants (GHz): 2.272, 0.816, 0.621

## CC[C@H]1CCc2sccc21, C9H12S

22
CC[C@H]1CCc2sccc21 C9H12S
H 2.8553 0.5104 0.5019
H -1.8906 -1.1438 -0.6905
H -0.9828 -0.0972 4.3037
C -1.0377 -0.7119 -2.6166
C -0.8795 -0.5450 2.1512
H 0.5601 -1.4325 -0.4996
H -0.5802 -1.6909 -2.7645
C 1.9246 1.0762 0.4174
C 0.9728 0.7028 1.5123
H 1.7530 0.3166 -1.6456
H -1.9959 -0.7083 -3.1337
C -1.2084 -0.4144 -1.1338
H 2.1839 2.1338 0.3987
C 1.1136 0.6488 -0.8292
H -1.6692 0.5674 -0.9967
H -0.3982 0.0290 -3.0963
H -1.7303 -1.2012 2.0463
C -0.0153 -0.1388 1.0974
C -0.5080 0.0135 3.3434
S 0.8828 1.0184 3.1900
C 0.1102 -0.4404 -0.3712
H 0.5395 1.5075 -1.1848

Rotational constants (GHz): 2.502, 0.773, 0.611

## CC[C@H]1CN(B(O)O)c2cnsc2[C@H]1C, C9H15BN2O2S

30
CC[C@H]1CN(B(O)O)c2cnsc2[C@H]1C C9H15BN2O2S
H 0.7942 -3.5751 -0.5836
C -0.0947 1.1477 0.7264
H -0.9625 -0.2926 2.0654
H 2.5913 1.7825 -0.1923
O -1.2909 -2.9345 -1.3596
H -2.0688 0.2399 0.8024
H -1.9929 -3.3133 -1.8855
O -2.9608 -1.3840 -0.5314
H -2.1822 1.0918 -1.2422
C -1.0373 -0.0256 1.0063
H 0.2909 0.7498 -1.3540
H -1.9393 2.7230 -0.6209
C 2.4025 1.7590 0.8794
H 1.2471 0.7073 2.3228
C 1.6064 -0.6228 0.7227
H 2.1232 2.7611 1.2059
H -1.4512 2.3223 -2.2646
H 0.5544 2.4126 -0.8779
C 1.3068 0.7584 1.2305
H -3.5878 -1.8749 -1.0592
C 0.6737 -1.5108 0.2370
H 3.3362 1.4926 1.3752
H -0.4432 1.9946 1.3264
C -0.1139 1.5613 -0.7443
B -1.6696 -1.8616 -0.5881
N 2.6127 -2.7755 -0.0127
N -0.6929 -1.1940 0.1947
S 3.1448 -1.3575 0.6327
C -1.5018 1.9420 -1.2452
C 1.3056 -2.7238 -0.1661

Rotational constants (GHz): 0.709, 0.520, 0.336

## CC[C@H]1CN(C(C)=O)CO[C@H]1C(=O)O, C9H15NO4

29
CC[C@H]1CN(C(C)=O)CO[C@H]1C(=O)O C9H15NO4
H 0.3804 0.4025 1.4150
H -1.8042 -2.2123 -0.1901
H 2.6155 2.1013 0.1794
H -1.9965 4.0071 -0.3149
C 2.2445 1.3399 0.8676
H -0.5349 -3.8940 0.4842
C -1.3359 -1.3772 -0.6946
O -1.8247 -0.2041 -0.0792
C 0.7456 -0.3253 -1.2659
C -1.3035 0.9378 -0.7241
H 0.2681 2.1249 1.1569
O -2.6538 2.1688 0.8687
H 1.8180 -0.4361 -1.1485
H 0.5665 1.8105 -1.2852
H -1.6045 0.9330 -1.7815
H 2.5387 1.6315 1.8745
C 0.7814 -2.1833 0.3206
C -0.0058 -3.1908 1.1249
C -1.9369 2.1538 -0.0894
H 2.7366 0.3958 0.6426
H 0.5041 -0.3529 -2.3318
H -0.7360 -2.6909 1.7606
H -1.6278 -1.3751 -1.7514
N 0.0951 -1.4596 -0.6251
O -1.5715 3.2663 -0.7651
H 0.6996 -3.7301 1.7467
O 1.9793 -2.0370 0.4867
C 0.2328 0.9830 -0.6542
C 0.7300 1.2124 0.7723

Rotational constants (GHz): 1.129, 0.507, 0.420